**Enthalpies of homolysis of FC(F)(F)C=CP, computed (isolated molecules, 298.15 K, from a machine-learned potential, ±0.019 eV)**

bond: radicals formed | enthalpy of homolysis (eV)
P-H: FC(F)(F)C=C[PH] + hydrogen atom, [H] | 3.342
C-P: [CH]=CC(F)(F)F + [PH2] | 3.600
C-H: FC(F)(F)C=[C]P + hydrogen atom, [H] | 4.554
C-C: F[C](F)F + [CH]=CP | 4.652
C-H: FC(F)(F)[C]=CP + hydrogen atom, [H] | 4.876
C-F: fluorine atom, [F] + F[C](F)C=CP | 4.959